Calculated forces (±0.009 eV/Å), one bond to hydrogen stretched or pressed. Atoms in the order of the SMILES, hydrogens last

molecule                         bond    relaxed length (Å)  length (Å)  force on H, away from its neighbour (eV/Å)  energy above the relaxed shape (eV)
C=C(C)CO/C=C\CN                  C7–H18  1.08                1.40        -4.79                                       1.05
Cc1ccc(C[C@@H](N=O)C(F)(F)F)cc1  C7–H23  1.09                0.97        6.35                                        0.36